## Proton affinities, computed (gas phase, 298.15 K, machine-learned potential, ±2 kJ/mol)

### CC(=O)Nc1cccc(NCN)c1

ion formed: atom, proton affinity (kJ/mol)
- CC(=O)Nc1cccc(NC[NH3+])c1: N, 969.4
- CC(=O)Nc1cccc([NH2+]CN)c1: N, 945.9
- CC(=[OH+])Nc1cccc(NCN)c1: O, 921.9

### CC(=O)Nc1cccc(NCO)c1

- CC(=O)Nc1cccc([NH2+]CO)c1: N, 915.7
- CC(=[OH+])Nc1cccc(NCO)c1: O, 904.4

### CC(=O)Nc1cccc(NCS(C)(=O)=O)c1

- CC(=[OH+])Nc1cccc(NCS(C)(=O)=O)c1: O, 943.2
- CC(=O)Nc1cccc([NH2+]CS(C)(=O)=O)c1: N, 898.8

### CC(=O)Nc1cccc(NCc2ccccc2)c1

- CC(=O)Nc1cccc([NH2+]Cc2ccccc2)c1: N, 949.4
- CC(=[OH+])Nc1cccc(NCc2ccccc2)c1: O, 912.9

### CC(=O)OCNc1cccc(Br)c1

- CC(=O)OC[NH2+]c1cccc(Br)c1: N, 889.0
- CC(=[OH+])OCNc1cccc(Br)c1: O, 846.1

### CC(=O)OCNc1cccc(C(C)(C)C)c1

- CC(=O)OC[NH2+]c1cccc(C(C)(C)C)c1: N, 917.2

### CC(=O)OCNc1cccc(C(C)=O)c1

- CC(=O)OCNc1cccc(C(C)=[OH+])c1: O, 900.7
- CC(=O)OC[NH2+]c1cccc(C(C)=O)c1: N, 899.6

### CC(=O)OCNc1cccc(C(F)(F)F)c1

- CC(=O)OC[NH2+]c1cccc(C(F)(F)F)c1: N, 877.3
- CC(=[OH+])OCNc1cccc(C(F)(F)F)c1: O, 834.1

### CC(=O)OCNc1cccc(C)c1

- CC(=O)OC[NH2+]c1cccc(C)c1: N, 912.1
- CC(=[OH+])OCNc1cccc(C)c1: O, 863.8

### CC(=O)OCNc1cccc(CN)c1

- CC(=O)OCNc1cccc(C[NH3+])c1: N, 944.6
- CC(=O)OC[NH2+]c1cccc(CN)c1: N, 922.0

### CC(=O)OCNc1cccc(CO)c1

- CC(=O)OC[NH2+]c1cccc(CO)c1: N, 916.7
- CC(=O)OCNc1cccc(C[OH2+])c1: O, 873.1
- CC(=[OH+])OCNc1cccc(CO)c1: O, 869.9

### CC(=O)OCNc1cccc(Cl)c1

- CC(=O)OC[NH2+]c1cccc(Cl)c1: N, 887.8
- CC(=[OH+])OCNc1cccc(Cl)c1: O, 845.0